**Reaction energies, computed (isolated molecules, 298.15 K, machine-learned potential, ±3 kJ/mol)**

reaction: type | reaction enthalpy (kJ/mol) | Gibbs energy of reaction (kJ/mol)
- CC(C)c1cc(F)nc(CN)n1 + nitric acid, O[N+](=O)[O-] → CC(C)c1nc(CN)nc(F)c1[N+](=O)[O-] + water, O: nitration of the aromatic ring with nitric acid | -83 | -79
- CC(C)c1cc(F)nc(CN)n1 + methane, C → methylamine, CN + Cc1nc(F)cc(C(C)C)n1: exchange of groups with methane | 17 | 7